Geometry and vibrations, calculated (gas phase, Å, at the energy minimum)

CCC[C@H](N)CSC, C6H15NS

Vibrational wavenumbers, cm⁻¹: 49, 65, 83, 137, 165, 188, 232, 272, 287, 310, 342, 419, 467, 517, 720, 755, 775, 825, 862, 882, 903, 955, 974, 997, 1019, 1060, 1098, 1124, 1175, 1200, 1254, 1268, 1291, 1308, 1359, 1362, 1376, 1402, 1419, 1427, 1452, 1477, 1479, 1492, 1503, 1510, 1517, 1652, 2966, 3018, 3034, 3039, 3040, 3044, 3069, 3076, 3104, 3106, 3114, 3129, 3145, 3493, 3584
Zero-point energy: 546.5 kJ/mol
Entropy at 298.15 K (vibrations below 60 cm^-1 counted as 60): 428.9 J/(mol K)
Rotational constants (GHz): 3.204, 0.763, 0.717

23
CCC[C@H](N)CSC C6H15NS
C -0.7631 1.8753 -1.7882
C -1.6836 1.5527 -0.6179
C -0.9561 0.9684 0.5897
C -0.2219 -0.3389 0.3134
N -1.1650 -1.3545 -0.1398
C 0.4412 -0.8254 1.5939
S 1.4004 -2.3473 1.4254
C 2.7749 -1.7348 0.4351
H -0.3060 0.9768 -2.2036
H -1.3094 2.3663 -2.5920
H 0.0432 2.5406 -1.4764
H -2.4689 0.8653 -0.9391
H -2.1959 2.4633 -0.3029
H -1.6748 0.7881 1.3927
H -0.2299 1.7002 0.9566
H 0.5698 -0.1405 -0.4223
H -0.6864 -2.2442 -0.2203
H -1.5287 -1.1260 -1.0548
H 1.0909 -0.0494 2.0022
H -0.3305 -1.0514 2.3311
H 3.4876 -2.5507 0.3442
H 3.2586 -0.8964 0.9332
H 2.4536 -1.4375 -0.5602

CN(C)C[C@H](N)CBr, C5H13BrN2

Vibrational wavenumbers, cm⁻¹: 55, 68, 116, 138, 211, 246, 267, 272, 343, 373, 407, 452, 476, 546, 673, 842, 872, 897, 917, 1016, 1051, 1068, 1078, 1122, 1147, 1168, 1198, 1231, 1249, 1281, 1309, 1325, 1365, 1406, 1430, 1446, 1468, 1470, 1491, 1495, 1506, 1510, 1518, 1636, 2928, 2941, 2946, 2986, 3072, 3080, 3087, 3095, 3128, 3133, 3169, 3503, 3594
Zero-point energy: 489.4 kJ/mol
Entropy at 298.15 K (vibrations below 60 cm^-1 counted as 60): 420.3 J/(mol K)
Rotational constants (GHz): 4.222, 0.458, 0.456

21
CN(C)C[C@H](N)CBr C5H13BrN2
C 0.5152 -1.5770 1.2180
N -0.1339 -1.2277 -0.0340
C 0.1017 -2.2682 -1.0195
C 0.3297 0.0574 -0.5351
C -0.2405 1.2229 0.2652
N -1.6889 1.1655 0.1751
C 0.2649 2.5135 -0.3396
Br -0.3053 4.0523 0.7110
H 1.6095 -1.6428 1.1119
H 0.2891 -0.8398 1.9850
H 0.1445 -2.5418 1.5587
H -0.4257 -2.0272 -1.9403
H -0.2762 -3.2174 -0.6432
H 1.1712 -2.3910 -1.2506
H 1.4314 0.1108 -0.5392
H -0.0186 0.1594 -1.5645
H 0.1355 1.1708 1.2946
H -2.1142 1.8255 0.8123
H -1.9933 0.2323 0.4226
H -0.1458 2.6644 -1.3334
H 1.3497 2.5582 -0.3551